Bonds broken and formed (computed, isolated molecules, 298.15 K, bond dissociation enthalpies in kcal/mol, from a machine-learned potential, ±0.6 kcal/mol):

NC(=O)c1cc(-c2ccccc2)no1 + methane, C → methylamine, CN + O=Cc1cc(-c2ccccc2)no1
Broken: N-C in NC(=O)c1cc(-c2ccccc2)no1 103.1, C-H in methane, C 104.7
Formed: N-C in methylamine, CN 84.2, C-H in O=Cc1cc(-c2ccccc2)no1 92.4
ΔH = 207.8 - 176.6 = 31.2 kcal/mol